Computed heats of reaction (gas phase, 298.15 K, ±0.6 kcal/mol):

reaction	type	reaction enthalpy (kcal/mol)
C#CC1CCN(F)CC1 + ClCl (chlorine) ⇌ C#CC1(Cl)CCN(F)CC1 + Cl (hydrogen chloride)	chlorination of a saturated carbon	-29.8
C#CC1CCN(F)CC1 + [H][H] (hydrogen) ⇌ C=CC1CCN(F)CC1	hydrogenation of the C#C bond to C=C	-41.7
C#CC1CCN(F)CC1 + ClCl (chlorine) ⇌ C#CC1CCN(F)C(Cl)C1 + Cl (hydrogen chloride)	chlorination of a saturated carbon	-29.9
C#CC1CCN(F)CC1 + C (methane) ⇌ C#C (acetylene) + CC1CCN(F)CC1	exchange of groups with methane	4.9
C#CC1CCN(N(C)C)CC1 + ClCl (chlorine) ⇌ C#CC1CCN(N(C)C)C(Cl)C1 + Cl (hydrogen chloride)	chlorination of a saturated carbon	-36.0
C#CC1CCN(N(C)C)CC1 + ClCl (chlorine) ⇌ C#CC1(Cl)CCN(N(C)C)CC1 + Cl (hydrogen chloride)	chlorination of a saturated carbon	-29.4
C#CC1CCN(N(C)C)CC1 + [H][H] (hydrogen) ⇌ C=CC1CCN(N(C)C)CC1	hydrogenation of the C#C bond to C=C	-40.2